## Electron affinities of radicals, calculated (isolated molecules, 298.15 K, machine-learned potential, ±1.8 kJ/mol)

| radical | anion | electron affinity (kJ/mol) |
| --- | --- | --- |
| [O]CCCO | [O-]CCCO | 243 |
| CC(C)C1=NN=N[N]1 | CC(C)c1nnn[n-]1 | 377 |